**Bonds broken and formed (computed, isolated molecules, 298.15 K, bond dissociation enthalpies in kJ/mol, machine-learned potential, ±1.9 kJ/mol)**

CC(=N)CC(=O)O + chloromethane (CCl) -> COC(=O)CC(C)=N + hydrogen chloride (Cl); broken O-H in CC(=N)CC(=O)O 468.4, C-Cl in chloromethane (CCl) 349.7; formed O-C in COC(=O)CC(C)=N 369.7, H-Cl in hydrogen chloride (Cl) 431.1; ΔH 818.1 - 800.8 = 17.3 kJ/mol

CC(=N)CCO + hydrogen peroxide (OO) -> CC(=N)O + ethylene glycol (OCCO); broken C-C in CC(=N)CCO 383.5, O-O in hydrogen peroxide (OO) 209.5; formed C-O in CC(=N)O 451.0, C-O in ethylene glycol (OCCO) 400.5; ΔH 593.0 - 851.5 = -258.5 kJ/mol

CC(=N)CN + methane (C) -> ethylamine (CCN) + CC=N; broken C-C in CC(=N)CN 341.9, C-H in methane (C) 438.0; formed C-C in ethylamine (CCN) 345.1, C-H in CC=N 397.1; ΔH 779.9 - 742.2 = 37.7 kJ/mol

CC(=N)Cc1ccccc1 + chlorine (ClCl) -> chloromethane (CCl) + N=C(Cl)Cc1ccccc1; broken C-C in CC(=N)Cc1ccccc1 379.1, Cl-Cl in chlorine (ClCl) 242.0; formed C-Cl in chloromethane (CCl) 349.7, C-Cl in N=C(Cl)Cc1ccccc1 365.7; ΔH 621.1 - 715.4 = -94.3 kJ/mol

CC(=N)N(C)C + hydrogen bromide (Br) -> bromomethane (CBr) + CN(C)C=N; broken C-C in CC(=N)N(C)C 370.7, Br-H in hydrogen bromide (Br) 364.7; formed C-Br in bromomethane (CBr) 293.5, C-H in CN(C)C=N 410.3; ΔH 735.4 - 703.8 = 31.6 kJ/mol